Conformers, computed (isolated molecules, atoms numbered as in the SMILES, hydrogens last, ±0.4 kJ/mol):

C=C[C@H](OC)Oc1cnc([Si](C)(C)C)c(/C=N/c2ccccn2)c1

conformer: shape, ΔE (kJ/mol)
1: C1-C2-C3-O4 -13°; C2-C3-O4-C5 172°; C2-C3-O6-C7 59°; C3-O6-C7-C8 -168°; N9-C10-Si11-C12 -117°, 0.0
2: C1-C2-C3-O4 132°; C2-C3-O4-C5 -62°; C2-C3-O6-C7 -166°; C3-O6-C7-C8 172°; N9-C10-Si11-C12 -2°, 3.9
3: C1-C2-C3-O4 131°; C2-C3-O4-C5 -62°; C2-C3-O6-C7 -165°; C3-O6-C7-C8 169°; N9-C10-Si11-C12 131°, 4.2
4: C1-C2-C3-O4 -125°; C2-C3-O4-C5 174°; C2-C3-O6-C7 -123°; C3-O6-C7-C8 156°; N9-C10-Si11-C12 118°, 8.0
5: C1-C2-C3-O4 -118°; C2-C3-O4-C5 174°; C2-C3-O6-C7 -88°; C3-O6-C7-C8 -168°; N9-C10-Si11-C12 -8°, 10.4

CN(C)[C@H](c1ccncn1)c1cnc(CCO)nc1/C=N\O

1: C1-N2-C4-C5 46°; N2-C4-C5-C6 86°; N2-C4-C11-C12 0°; N13-C14-C15-C16 -22°; C14-C15-C16-O17 68°; hydrogen bond O17-H···N13 2.09 Å; hydrogen bond O22-H···N18 1.72 Å, 0.0
2: C1-N2-C4-C5 -57°; N2-C4-C5-C6 -47°; N2-C4-C11-C12 31°; N13-C14-C15-C16 -161°; C14-C15-C16-O17 64°; hydrogen bond O22-H···N18 1.70 Å, 1.6
3: C1-N2-C4-C5 172°; N2-C4-C5-C6 -24°; N2-C4-C11-C12 -133°; N13-C14-C15-C16 -179°; C14-C15-C16-O17 180°; hydrogen bond O22-H···N18 1.71 Å, 3.3
4: C1-N2-C4-C5 -56°; N2-C4-C5-C6 -52°; N2-C4-C11-C12 30°; N13-C14-C15-C16 -174°; C14-C15-C16-O17 -65°; hydrogen bond O17-H···N18 2.12 Å; hydrogen bond O17-H···O22 2.25 Å, 5.3
5: C1-N2-C4-C5 50°; N2-C4-C5-C6 -89°; N2-C4-C11-C12 -3°; N13-C14-C15-C16 -176°; C14-C15-C16-O17 -64°; hydrogen bond O17-H···N18 2.12 Å, 7.6

OC/C=C\C=N/CCl

1: H9-O1-C2-C3 61°; O1-C2-C3-C4 -126°; C3-C4-C5-N6 -176°; C5-N6-C7-Cl8 -75°, 0.0
2: H9-O1-C2-C3 176°; O1-C2-C3-C4 144°; C3-C4-C5-N6 177°; C5-N6-C7-Cl8 -73°, 2.7
3: H9-O1-C2-C3 80°; O1-C2-C3-C4 -125°; C3-C4-C5-N6 80°; C5-N6-C7-Cl8 -107°, 4.2
4: H9-O1-C2-C3 -61°; O1-C2-C3-C4 126°; C3-C4-C5-N6 178°; C5-N6-C7-Cl8 178°, 4.9
5: H9-O1-C2-C3 177°; O1-C2-C3-C4 148°; C3-C4-C5-N6 177°; C5-N6-C7-Cl8 179°, 7.0

O=CC[C@H](CC(F)(F)F)C(F)(F)F

1: O1-C2-C3-C4 -13°; C2-C3-C4-C5 -99°; C3-C4-C5-C6 67°; C4-C5-C6-F7 57°; C3-C4-C10-F11 -58°, 0.0
2: O1-C2-C3-C4 12°; C2-C3-C4-C5 -150°; C3-C4-C5-C6 79°; C4-C5-C6-F7 177°; C3-C4-C10-F11 -50°, 0.6
3: O1-C2-C3-C4 -4°; C2-C3-C4-C5 49°; C3-C4-C5-C6 62°; C4-C5-C6-F7 51°; C3-C4-C10-F11 -173°, 3.8
4: O1-C2-C3-C4 -3°; C2-C3-C4-C5 -72°; C3-C4-C5-C6 171°; C4-C5-C6-F7 80°; C3-C4-C10-F11 -51°, 5.3
5: O1-C2-C3-C4 -143°; C2-C3-C4-C5 -167°; C3-C4-C5-C6 83°; C4-C5-C6-F7 58°; C3-C4-C10-F11 -174°, 5.5

COc1ccc2ncnnc2c1N

1: C1-O2-C3-C4 2°; C11-C12-N13-H20 160°, 0.0
2: C1-O2-C3-C4 -88°; C11-C12-N13-H20 -155°, 5.3

COC[C@H]1C(=O)OC[C@H]1Br

1: C1-O2-C3-C4 176°; O2-C3-C4-C5 178°, 0.0
2: C1-O2-C3-C4 179°; O2-C3-C4-C5 -56°, 0.9
3: C1-O2-C3-C4 -82°; O2-C3-C4-C5 177°, 9.1
4: C1-O2-C3-C4 -172°; O2-C3-C4-C5 88°, 10.8
5: C1-O2-C3-C4 -77°; O2-C3-C4-C5 101°, 12.8